Calculated bond dissociation enthalpies (gas phase, 298.15 K, ±2 kJ/mol)

C=CC(C#N)OC(=O)CS(C)(=O)=O

bond,radicals formed,bond dissociation enthalpy (kJ/mol)
C-S,[CH2]C(=O)OC(C#N)C=C + C[S](=O)=O,273
C-O,C=C[CH]C#N + CS(=O)(=O)CC([O])=O,284
C-S,C=CC(C#N)OC(=O)C[S](=O)=O + [CH3],312
C-H,C=C[C](C#N)OC(=O)CS(C)(=O)=O + [H],337
C-C,[CH]=C + CS(=O)(=O)CC(=O)O[CH]C#N,389
C-C,C=CC(C#N)O[C]=O + [CH2]S(C)(=O)=O,397
C-C,C=C[CH]OC(=O)CS(C)(=O)=O + [C]#N,415
C-H,C=CC(C#N)OC(=O)[CH]S(C)(=O)=O + [H],420
C-O,C=CC([O])C#N + CS(=O)(=O)C[C]=O,426
C-H,[CH2]S(=O)(=O)CC(=O)OC(C#N)C=C + [H],439
C-H,C=[C]C(C#N)OC(=O)CS(C)(=O)=O + [H],468
C-H,[CH]=CC(C#N)OC(=O)CS(C)(=O)=O + [H],472

O=CN1CCOC(Br)C1

bond,radicals formed,bond dissociation enthalpy (kJ/mol)
C-Br,O=CN1C[CH]OCC1 + [Br],297
C-H,O=CN1[CH]C(Br)OCC1 + [H],378
C-N,[CH]=O + BrC1C[N]CCO1,397
C-H,O=CN1[CH]COC(Br)C1 + [H],398
C-H,O=[C]N1CCOC(Br)C1 + [H],398
C-H,O=CN1CCO[C](Br)C1 + [H],413
C-H,O=CN1C[CH]OC(Br)C1 + [H],416

CS(=O)(=O)c1cc(C(N)=O)oc1C(=O)O

bond,radicals formed,bond dissociation enthalpy (kJ/mol)
C-S,[CH3] + NC(=O)c1cc([S](=O)=O)c(C(=O)O)o1,316
C-S,C[S](=O)=O + NC(=O)c1c[c]c(C(=O)O)o1,361
C-N,CS(=O)(=O)c1cc([C]=O)oc1C(=O)O + [NH2],433
C-H,[CH2]S(=O)(=O)c1cc(C(N)=O)oc1C(=O)O + [H],438
C-C,CS(=O)(=O)c1c[c]oc1C(=O)O + N[C]=O,462
C-O,CS(=O)(=O)c1cc(C(N)=O)oc1[C]=O + [OH],464
C-C,CS(=O)(=O)c1[c]oc(C(N)=O)c1 + O=[C]O,470
O-H,CS(=O)(=O)c1cc(C(N)=O)oc1C([O])=O + [H],474
N-H,CS(=O)(=O)c1cc(C([NH])=O)oc1C(=O)O + [H],483
C-H,CS(=O)(=O)c1[c]c(C(N)=O)oc1C(=O)O + [H],516